# Bond strengths of C=Cc1ccc2ccc([N+](=O)[O-])cc2n1 (calculated, isolated molecules, 298.15 K, ±3 kJ/mol)

bond: radicals formed; bond dissociation enthalpy (kJ/mol)
- C-C: [CH]=C + O=[N+]([O-])c1ccc2cc[c]nc2c1; 469.0
- C-H: [CH]=Cc1ccc2ccc([N+](=O)[O-])cc2n1 + [H]; 463.1
- C-H: C=[C]c1ccc2ccc([N+](=O)[O-])cc2n1 + [H]; 440.8
- C-H: C=Cc1[c]cc2ccc([N+](=O)[O-])cc2n1 + [H]; 470.0
- C-H: C=Cc1c[c]c2ccc([N+](=O)[O-])cc2n1 + [H]; 472.3
- C-H: C=Cc1ccc2[c]cc([N+](=O)[O-])cc2n1 + [H]; 474.9
- C-H: C=Cc1ccc2c[c]c([N+](=O)[O-])cc2n1 + [H]; 484.9
- C-H: C=Cc1ccc2ccc([N+](=O)[O-])[c]c2n1 + [H]; 492.7
- C-N: C=Cc1ccc2cc[c]cc2n1 + O=[N+][O-]; 305.2